## Bond dissociation enthalpies (computed, isolated molecules, 298.15 K, machine-learned potential, ±2 kJ/mol)

### COc1ccc(OP(=O)(O)O)cc1

bond: radicals formed; bond dissociation enthalpy (kJ/mol)
- C-O: [CH3] + [O]c1ccc(OP(=O)(O)O)cc1; 268.2
- O-P: COc1ccc([O])cc1 + O=[P](O)O; 366.9
- C-H: [CH2]Oc1ccc(OP(=O)(O)O)cc1 + [H]; 408.7
- C-O: C[O] + O=P(O)(O)Oc1cc[c]cc1; 426.3
- O-H: COc1ccc(OP([O])(=O)O)cc1 + [H]; 433.6
- C-O: COc1cc[c]cc1 + [O]P(=O)(O)O; 447.5
- C-H: COc1[c]cc(OP(=O)(O)O)cc1 + [H]; 472.6
- C-H: COc1c[c]c(OP(=O)(O)O)cc1 + [H]; 481.2
- O-P: COc1ccc(O[P](=O)O)cc1 + [OH]; 522.1

### COc1ccc(P(=O)(O)O)cc1

- C-O: [CH3] + [O]c1ccc(P(=O)(O)O)cc1; 282.8
- C-H: [CH2]Oc1ccc(P(=O)(O)O)cc1 + [H]; 410.6
- C-O: C[O] + O=P(O)(O)c1cc[c]cc1; 430.6
- C-P: COc1cc[c]cc1 + O=[P](O)O; 439.1
- C-H: COc1[c]cc(P(=O)(O)O)cc1 + [H]; 472.3
- C-H: COc1c[c]c(P(=O)(O)O)cc1 + [H]; 473.6
- O-H: COc1ccc(P([O])(=O)O)cc1 + [H]; 477.1
- O-P: COc1ccc([P](=O)O)cc1 + [OH]; 502.3

### COc1ccc(SC)cc1

- C-O: [CH3] + CSc1ccc([O])cc1; 253.1
- C-S: COc1ccc([S])cc1 + [CH3]; 269.3
- C-S: COc1cc[c]cc1 + C[S]; 362.1
- C-H: [CH2]Sc1ccc(OC)cc1 + [H]; 390.7
- C-H: [CH2]Oc1ccc(SC)cc1 + [H]; 409.0
- C-O: C[O] + CSc1cc[c]cc1; 425.6
- C-H: COc1c[c]c(SC)cc1 + [H]; 468.5
- C-H: COc1[c]cc(SC)cc1 + [H]; 470.2

### CP(C)(=O)c1ccc(-c2ccccc2)cc1

- C-P: [CH3] + C[P](=O)c1ccc(-c2ccccc2)cc1; 356.7
- C-P: C[P](C)=O + [c]1ccc(-c2ccccc2)cc1; 408.7
- C-H: [CH2]P(C)(=O)c1ccc(-c2ccccc2)cc1 + [H]; 430.2
- C-H: CP(C)(=O)c1[c]cc(-c2ccccc2)cc1 + [H]; 465.9
- C-H: CP(C)(=O)c1c[c]c(-c2ccccc2)cc1 + [H]; 470.9
- C-H: CP(C)(=O)c1ccc(-c2[c]cccc2)cc1 + [H]; 471.2
- C-H: CP(C)(=O)c1ccc(-c2c[c]ccc2)cc1 + [H]; 471.5
- C-H: CP(C)(=O)c1ccc(-c2cc[c]cc2)cc1 + [H]; 473.0
- C-C: CP(C)(=O)c1cc[c]cc1 + [c]1ccccc1; 494.6